Conformers (calculated, gas phase, atoms numbered as in the SMILES, hydrogens last, machine-learned potential, ±0.004 eV):

N#Cc1cccc(C(=O)OCF)c1:

conformer	shape	ΔE (eV)
1	C6-C7-C8-O9 -1°; C7-C8-O10-C11 178°; C8-O10-C11-F12 -84°	0.000
2	C6-C7-C8-O9 178°; C7-C8-O10-C11 177°; C8-O10-C11-F12 -84°	0.009
3	C6-C7-C8-O9 -1°; C7-C8-O10-C11 180°; C8-O10-C11-F12 -179°	0.061
4	C6-C7-C8-O9 -179°; C7-C8-O10-C11 -180°; C8-O10-C11-F12 179°	0.062

N#Cc1cccc(C(=O)OCS)c1:

conformer	shape	ΔE (eV)
1	C6-C7-C8-O9 -2°; C7-C8-O10-C11 179°; C8-O10-C11-S12 -77°; O10-C11-S12-H19 80°	0.000
2	C6-C7-C8-O9 178°; C7-C8-O10-C11 179°; C8-O10-C11-S12 -78°; O10-C11-S12-H19 80°	0.007
3	C6-C7-C8-O9 1°; C7-C8-O10-C11 -180°; C8-O10-C11-S12 -174°; O10-C11-S12-H19 -75°	0.091
4	C6-C7-C8-O9 -177°; C7-C8-O10-C11 180°; C8-O10-C11-S12 176°; O10-C11-S12-H19 75°	0.097

N#Cc1cccc(C(=O)OC[N+](=O)[O-])c1:

conformer	shape	ΔE (eV)
1	C6-C7-C8-O9 2°; C7-C8-O10-C11 -176°; C8-O10-C11-N12 79°; O10-C11-N12-O13 176°	0.000
2	C6-C7-C8-O9 176°; C7-C8-O10-C11 176°; C8-O10-C11-N12 -80°; O10-C11-N12-O13 -177°	0.009

N#Cc1cccc(C(=O)OCc2ccccc2)c1:

conformer	shape	ΔE (eV)
1	C6-C7-C8-O9 -2°; C7-C8-O10-C11 177°; C8-O10-C11-C12 -87°; O10-C11-C12-C13 -86°	0.000
2	C6-C7-C8-O9 -177°; C7-C8-O10-C11 -177°; C8-O10-C11-C12 85°; O10-C11-C12-C13 80°	0.009
3	C6-C7-C8-O9 179°; C7-C8-O10-C11 -178°; C8-O10-C11-C12 84°; O10-C11-C12-C13 -101°	0.010
4	C6-C7-C8-O9 -1°; C7-C8-O10-C11 -179°; C8-O10-C11-C12 178°; O10-C11-C12-C13 106°	0.022
5	C6-C7-C8-O9 179°; C7-C8-O10-C11 180°; C8-O10-C11-C12 -179°; O10-C11-C12-C13 -89°	0.027